Conformers, computed (isolated molecules, atoms numbered as in the SMILES, hydrogens last, machine-learned potential, ±0.4 kJ/mol)

CC(=O)CC(=O)/C=C/CC(C)C:

conformer	shape	relative energy (kJ/mol)
1	C1-C2-C4-C5 -79°; C2-C4-C5-O6 96°; C4-C5-C7-C8 3°; C7-C8-C9-C10 -123°; C8-C9-C10-C11 -177°	0.00
2	C1-C2-C4-C5 -76°; C2-C4-C5-O6 96°; C4-C5-C7-C8 6°; C7-C8-C9-C10 123°; C8-C9-C10-C11 -63°	1.37
3	C1-C2-C4-C5 76°; C2-C4-C5-O6 -96°; C4-C5-C7-C8 -7°; C7-C8-C9-C10 -120°; C8-C9-C10-C11 64°	4.20
4	C1-C2-C4-C5 -77°; C2-C4-C5-O6 95°; C4-C5-C7-C8 6°; C7-C8-C9-C10 -10°; C8-C9-C10-C11 -70°	5.74
5	C1-C2-C4-C5 -74°; C2-C4-C5-O6 5°; C4-C5-C7-C8 1°; C7-C8-C9-C10 -120°; C8-C9-C10-C11 -174°	7.35

CC(=O)CC(=O)/C=C\CC(C)C:

conformer	shape	relative energy (kJ/mol)
1	C1-C2-C4-C5 82°; C2-C4-C5-O6 -98°; C4-C5-C7-C8 165°; C7-C8-C9-C10 111°; C8-C9-C10-C11 172°	0.00
2	C1-C2-C4-C5 -83°; C2-C4-C5-O6 96°; C4-C5-C7-C8 -165°; C7-C8-C9-C10 -90°; C8-C9-C10-C11 -62°	0.12
3	C1-C2-C4-C5 -85°; C2-C4-C5-O6 97°; C4-C5-C7-C8 -167°; C7-C8-C9-C10 -89°; C8-C9-C10-C11 175°	0.14
4	C1-C2-C4-C5 81°; C2-C4-C5-O6 -100°; C4-C5-C7-C8 -169°; C7-C8-C9-C10 -85°; C8-C9-C10-C11 174°	1.36
5	C1-C2-C4-C5 82°; C2-C4-C5-O6 -101°; C4-C5-C7-C8 176°; C7-C8-C9-C10 -107°; C8-C9-C10-C11 67°	1.39